# Reaction enthalpies from bond strengths, computed (isolated molecules, 298.15 K, bond dissociation enthalpies in kJ/mol, ±2 kJ/mol)

CSCNS(=O)(=O)CO + Br (hydrogen bromide) -> O=S(=O)(CO)NCBr + CS (methanethiol): ΔH 14 kJ/mol
  broken: C-S in CSCNS(=O)(=O)CO 288, Br-H in Br (hydrogen bromide) 365
  formed: C-Br in O=S(=O)(CO)NCBr 279, S-H in CS (methanethiol) 360

N#CCNS(=O)(=O)CO + O (water) -> O=S(=O)(CO)NCO + C#N (hydrogen cyanide): ΔH 32 kJ/mol
  broken: C-C in N#CCNS(=O)(=O)CO 466, O-H in O (water) 496
  formed: C-O in O=S(=O)(CO)NCO 402, C-H in C#N (hydrogen cyanide) 528